Reaction enthalpies from bond strengths, computed (isolated molecules, 298.15 K, bond dissociation enthalpies in kcal/mol, from a machine-learned potential, ±0.5 kcal/mol)

N#Cc1nsnc1Cl + C → Cc1nsnc1C#N + Cl; broken C-Cl in N#Cc1nsnc1Cl 95.7, C-H in C 104.7; formed C-C in Cc1nsnc1C#N 109.2, Cl-H in Cl 103.0; ΔH 200.4 - 212.2 = -11.8 kcal/mol

N#CC(CN)CN + CCl → CC#N + NCC(Cl)CN; broken C-C in N#CC(CN)CN 121.4, C-Cl in CCl 83.6; formed C-C in CC#N 122.3, C-Cl in NCC(Cl)CN 87.3; ΔH 205.0 - 209.6 = -4.6 kcal/mol